## Calculated heats of reaction (isolated molecules, 298.15 K, machine-learned potential, ±2 kJ/mol)

{"reaction": "OCC1C2C(Cl)C12 → OCC1C2=CC21 + hydrogen chloride (Cl)", "type": "loss of hydrogen chloride", "reaction_enthalpy_kj_per_mol": 180.5, "gibbs_energy_of_reaction_kj_per_mol": 136.1, "log10_k": -23.8}
{"reaction": "OCC1C2C(Cl)C12 + chlorine (ClCl) → OC(Cl)C1C2C(Cl)C12 + hydrogen chloride (Cl)", "type": "chlorination of a saturated carbon", "reaction_enthalpy_kj_per_mol": -129.6, "gibbs_energy_of_reaction_kj_per_mol": -127.6, "log10_k": 22.4}
{"reaction": "OCC1C2C(Cl)C12 + hydrogen ([H][H]) → OCC1CC1CCl", "type": "opening of the four-membered ring with hydrogen", "reaction_enthalpy_kj_per_mol": -197.1, "gibbs_energy_of_reaction_kj_per_mol": -163.6, "log10_k": 28.7}
{"reaction": "OCC1C2C(Cl)C12 + water (O) → OCC1C2C(O)C12 + hydrogen chloride (Cl)", "type": "exchange of chlorine for hydroxyl", "reaction_enthalpy_kj_per_mol": 21.0, "gibbs_energy_of_reaction_kj_per_mol": 25.9, "log10_k": -4.5}
{"reaction": "CC=C=CCC(C)=O + hydrogen bromide (Br) → CC=C(Br)CCC(C)=O", "type": "addition of hydrogen bromide to the C=C bond", "reaction_enthalpy_kj_per_mol": -126.3, "gibbs_energy_of_reaction_kj_per_mol": -78.9, "log10_k": 13.8}
{"reaction": "CC=C=CCC(C)=O + 1,3-butadiene (C=CC=C) → CC=C1CC=CCC1CC(C)=O", "type": "Diels-Alder reaction with 1,3-butadiene", "reaction_enthalpy_kj_per_mol": -215.5, "gibbs_energy_of_reaction_kj_per_mol": -153.2, "log10_k": 26.8}
{"reaction": "CC=C=CCC(C)=O + water (O) → CC=C=CCC(C)(O)O", "type": "hydration of the carbonyl group", "reaction_enthalpy_kj_per_mol": -31.1, "gibbs_energy_of_reaction_kj_per_mol": 20.1, "log10_k": -3.5}
{"reaction": "CC=C=CCC(C)=O + water (O) → CCC(O)=CCC(C)=O", "type": "addition of water to the C=C bond", "reaction_enthalpy_kj_per_mol": -123.6, "gibbs_energy_of_reaction_kj_per_mol": -71.3, "log10_k": 12.5}
{"reaction": "Fc1ncccc1Br + nitric acid (O[N+](=O)[O-]) → O=[N+]([O-])c1ccc(Br)c(F)n1 + water (O)", "type": "nitration of the aromatic ring with nitric acid", "reaction_enthalpy_kj_per_mol": -109.5, "gibbs_energy_of_reaction_kj_per_mol": -104.0, "log10_k": 18.2}
{"reaction": "Fc1ncccc1Br + chlorine (ClCl) → Fc1nc(Cl)ccc1Br + hydrogen chloride (Cl)", "type": "chlorination of the aromatic ring", "reaction_enthalpy_kj_per_mol": -121.9, "gibbs_energy_of_reaction_kj_per_mol": -119.9, "log10_k": 21.0}
{"reaction": "Fc1ncccc1Br + chlorine (ClCl) → Fc1nccc(Cl)c1Br + hydrogen chloride (Cl)", "type": "chlorination of the aromatic ring", "reaction_enthalpy_kj_per_mol": -112.7, "gibbs_energy_of_reaction_kj_per_mol": -110.3, "log10_k": 19.3}
{"reaction": "Fc1ncccc1Br + nitric acid (O[N+](=O)[O-]) → O=[N+]([O-])c1cnc(F)c(Br)c1 + water (O)", "type": "nitration of the aromatic ring with nitric acid", "reaction_enthalpy_kj_per_mol": -109.5, "gibbs_energy_of_reaction_kj_per_mol": -104.0, "log10_k": 18.2}